## Reaction thermochemistry (computed, gas phase, 298.15 K, ±3 kJ/mol)

reaction: reaction enthalpy (kJ/mol); ΔG (kJ/mol)
CC(=O)Oc1nnc(C(C)C)cc1Cl + hydrogen chloride (Cl) ⇌ CC(=O)Oc1ccc(C(C)C)nn1 + chlorine (ClCl): 116; 113
CC(C)c1ccc(OC(=O)CCl)nn1 + hydrogen chloride (Cl) ⇌ CC(=O)Oc1ccc(C(C)C)nn1 + chlorine (ClCl): 94; 90